**Enthalpies of isomers (calculated, gas phase, 298.15 K)**

**C8H13FN2S3 (±0.01 eV)**

isomer	enthalpy above the lowest of these (eV)
F[C@@H]1NCS[C@@H]1/N=C/[C@@H]1CCSCS1	0.000
F[C@@H]1NCS[C@@H]1/N=C\[C@H]1CCSCS1	0.257
F[C@@H]1NCS[C@H]1/N=C/[C@@H]1CCSCS1	0.039

**C11H12O4S (±0.03 eV)**

isomer	enthalpy above the lowest of these (eV)
CS(=O)(=O)C(=O)/C=C/[C@@H](O)c1ccccc1	1.886
C=Cc1cccc(C(=O)OCS(C)(=O)=O)c1	1.246
CC(=O)CCC(=O)OC(=O)Cc1cccs1	0.294
CSc1cccc(C(=O)OCOC(C)=O)c1	0.000

**C19H27NS (±0.013 eV)**

isomer	enthalpy above the lowest of these (eV)
c1cc(S[C@@]23CCCCC[C@]24CCC[C@@H]4CCC3)ccn1	0.000
c1cc(S[C@@]23CCCCC[C@@]24CCC[C@@H]4CCC3)ccn1	0.058
c1cc(S[C@@]23CCCCC[C@@]24CCC[C@H]4CCC3)ccn1	0.083
c1cc(S[C@@]23CCCCC[C@]24CCC[C@H]4CCC3)ccn1	0.655

**C5H13NOSSi (±0.008 eV)**

isomer	enthalpy above the lowest of these (eV)
C[Si](C)(C)/C(CS)=N/O	0.001
C[Si](C)(C)/C(CS)=N\O	0.000

**C11H18O2S (±0.01 eV)**

isomer	enthalpy above the lowest of these (eV)
C=CC[C@@H](C=C)C[C@@H](C=C)S(C)(=O)=O	0.062
C=CC[C@@H](C=C)C[C@H](C=C)S(C)(=O)=O	0.000

**C5H11NO3S (±0.009 eV)**

isomer	enthalpy above the lowest of these (eV)
CC(=O)N[C@@H](O)[C@@H](O)CS	0.000
CC(=O)N[C@@H](O)[C@H](O)CS	0.007

**C10H13NO2 (±0.02 eV)**

isomer	enthalpy above the lowest of these (eV)
C=C[C@@H](OC(=O)CCC#N)C1CC1	1.740
CC(=O)c1cccc(OCCN)c1	0.669
CC(=O)Oc1ccc(C(C)C)nc1	0.035
C#CC[C@@H]1CC[C@@H](NC(C)=O)C1=O	1.459
CCc1cccc(OCC(N)=O)c1	0.000
CC/C(COc1ccccc1)=N\O	2.182

**C9H12O3 (±0.01 eV)**

isomer	enthalpy above the lowest of these (eV)
O=C[C@@H]1COC(=O)[C@@H]1C1CCC1	0.024
O=C[C@@H]1COC(=O)[C@H]1C1CCC1	0.000